Bond strengths (computed, gas phase, 298.15 K, ±0.6 kcal/mol)

CN(C)CNS(=O)(=O)c1cccc(C(F)(F)F)c1:

bond	radicals formed	bond dissociation enthalpy (kcal/mol)
C-F	CN(C)CNS(=O)(=O)c1cccc([C](F)F)c1 + [F]	120.2
C-H	CN(C)CNS(=O)(=O)c1[c]ccc(C(F)(F)F)c1 + [H]	114.8
C-H	CN(C)CNS(=O)(=O)c1cc[c]c(C(F)(F)F)c1 + [H]	114.5
C-H	CN(C)CNS(=O)(=O)c1[c]c(C(F)(F)F)ccc1 + [H]	114.0
C-H	CN(C)CNS(=O)(=O)c1c[c]cc(C(F)(F)F)c1 + [H]	113.7
C-C	CN(C)CNS(=O)(=O)c1c[c]ccc1 + F[C](F)F	110.6
N-H	CN(C)C[N]S(=O)(=O)c1cccc(C(F)(F)F)c1 + [H]	103.9
C-H	[CH2]N(C)CNS(=O)(=O)c1cccc(C(F)(F)F)c1 + [H]	92.8
C-H	CN(C)[CH]NS(=O)(=O)c1cccc(C(F)(F)F)c1 + [H]	91.2
C-N	[CH2]N(C)C + [NH]S(=O)(=O)c1cccc(C(F)(F)F)c1	85.4
C-S	CN(C)CN[S](=O)=O + FC(F)(F)c1c[c]ccc1	85.1
C-N	[CH3] + C[N]CNS(=O)(=O)c1cccc(C(F)(F)F)c1	81.5
C-N	C[N]C + [CH2]NS(=O)(=O)c1cccc(C(F)(F)F)c1	78.8
N-S	CN(C)C[NH] + O=[S](=O)c1cccc(C(F)(F)F)c1	76.5

CN(C)CNS(=O)(=O)c1cccc(CO)c1:

bond	radicals formed	bond dissociation enthalpy (kcal/mol)
C-H	CN(C)CNS(=O)(=O)c1[c]ccc(CO)c1 + [H]	114.6
C-H	CN(C)CNS(=O)(=O)c1[c]c(CO)ccc1 + [H]	114.2
C-H	CN(C)CNS(=O)(=O)c1c[c]cc(CO)c1 + [H]	113.0
C-H	CN(C)CNS(=O)(=O)c1cc[c]c(CO)c1 + [H]	112.8
O-H	CN(C)CNS(=O)(=O)c1cccc(C[O])c1 + [H]	104.8
N-H	CN(C)C[N]S(=O)(=O)c1cccc(CO)c1 + [H]	102.2
C-C	CN(C)CNS(=O)(=O)c1c[c]ccc1 + [CH2]O	99.1
C-H	[CH2]N(C)CNS(=O)(=O)c1cccc(CO)c1 + [H]	92.1
C-H	CN(C)[CH]NS(=O)(=O)c1cccc(CO)c1 + [H]	90.8
C-S	CN(C)CN[S](=O)=O + OCc1c[c]ccc1	84.3
C-N	[CH2]N(C)C + [NH]S(=O)(=O)c1cccc(CO)c1	83.5
C-H	CN(C)CNS(=O)(=O)c1cccc([CH]O)c1 + [H]	82.5
C-O	[CH2]c1cccc(S(=O)(=O)NCN(C)C)c1 + [OH]	81.3
C-N	[CH3] + C[N]CNS(=O)(=O)c1cccc(CO)c1	80.0
C-N	C[N]C + [CH2]NS(=O)(=O)c1cccc(CO)c1	77.5
N-S	CN(C)C[NH] + O=[S](=O)c1cccc(CO)c1	74.3

CN(C)CNS(=O)(=O)c1cccc(O)c1:

bond	radicals formed	bond dissociation enthalpy (kcal/mol)
C-H	CN(C)CNS(=O)(=O)c1[c]ccc(O)c1 + [H]	115.1
C-H	CN(C)CNS(=O)(=O)c1[c]c(O)ccc1 + [H]	114.9
C-H	CN(C)CNS(=O)(=O)c1cc[c]c(O)c1 + [H]	114.5
C-H	CN(C)CNS(=O)(=O)c1c[c]cc(O)c1 + [H]	113.1
C-O	CN(C)CNS(=O)(=O)c1c[c]ccc1 + [OH]	111.9
N-H	CN(C)C[N]S(=O)(=O)c1cccc(O)c1 + [H]	101.2
C-H	[CH2]N(C)CNS(=O)(=O)c1cccc(O)c1 + [H]	92.6
C-H	CN(C)[CH]NS(=O)(=O)c1cccc(O)c1 + [H]	91.8
O-H	CN(C)CNS(=O)(=O)c1cccc([O])c1 + [H]	89.6
C-N	[CH2]N(C)C + [NH]S(=O)(=O)c1cccc(O)c1	86.4
C-S	CN(C)CN[S](=O)=O + Oc1c[c]ccc1	84.9
C-N	[CH3] + C[N]CNS(=O)(=O)c1cccc(O)c1	80.6
C-N	C[N]C + [CH2]NS(=O)(=O)c1cccc(O)c1	77.8
N-S	CN(C)C[NH] + O=[S](=O)c1cccc(O)c1	74.8

CN(C)CNS(=O)(=O)c1cccc(S(C)(=O)=O)c1:

bond	radicals formed	bond dissociation enthalpy (kcal/mol)
C-H	CN(C)CNS(=O)(=O)c1[c]c(S(C)(=O)=O)ccc1 + [H]	115.1
C-H	CN(C)CNS(=O)(=O)c1cc[c]c(S(C)(=O)=O)c1 + [H]	114.8
C-H	CN(C)CNS(=O)(=O)c1[c]ccc(S(C)(=O)=O)c1 + [H]	114.6
C-H	CN(C)CNS(=O)(=O)c1c[c]cc(S(C)(=O)=O)c1 + [H]	113.5
C-H	[CH2]S(=O)(=O)c1cccc(S(=O)(=O)NCN(C)C)c1 + [H]	104.4
N-H	CN(C)C[N]S(=O)(=O)c1cccc(S(C)(=O)=O)c1 + [H]	103.5
C-H	[CH2]N(C)CNS(=O)(=O)c1cccc(S(C)(=O)=O)c1 + [H]	93.8
C-H	CN(C)[CH]NS(=O)(=O)c1cccc(S(C)(=O)=O)c1 + [H]	91.0
C-N	[CH2]N(C)C + CS(=O)(=O)c1cccc(S([NH])(=O)=O)c1	85.0
C-S	CN(C)CN[S](=O)=O + CS(=O)(=O)c1c[c]ccc1	84.4
C-S	CN(C)CNS(=O)(=O)c1c[c]ccc1 + C[S](=O)=O	82.4
C-N	[CH3] + C[N]CNS(=O)(=O)c1cccc(S(C)(=O)=O)c1	80.2
C-N	C[N]C + [CH2]NS(=O)(=O)c1cccc(S(C)(=O)=O)c1	77.8
N-S	CN(C)C[NH] + CS(=O)(=O)c1cccc([S](=O)=O)c1	75.9
C-S	CN(C)CNS(=O)(=O)c1cccc([S](=O)=O)c1 + [CH3]	72.5